**Vibrations (computed, gas phase, harmonic)**

CC(C)(C)Cc1cccc(CO)c1, C12H18O:

Harmonic vibrations (cm^-1): 28, 40, 77, 93, 142, 217, 241, 255, 276, 284, 299, 306, 308, 368, 383, 400, 422, 434, 464, 534, 593, 642, 719, 753, 770, 807, 898, 910, 921, 939, 951, 953, 961, 963, 994, 1001, 1018, 1053, 1057, 1064, 1116, 1169, 1180, 1189, 1209, 1239, 1278, 1280, 1300, 1331, 1344, 1355, 1377, 1401, 1402, 1423, 1428, 1478, 1484, 1486, 1492, 1493, 1512, 1513, 1514, 1524, 1525, 1637, 1656, 3021, 3022, 3023, 3023, 3028, 3070, 3087, 3095, 3097, 3100, 3103, 3109, 3112, 3170, 3173, 3176, 3198, 3835
Zero-point energy: 172.0 kcal/mol
Entropy at 298.15 K (vibrations below 60 cm^-1 counted as 60): 481.5 J/(mol K)
Rotational constants (GHz): 1.340, 0.462, 0.385

CC(C)(C)c1cccc(CBr)c1, C11H15Br:

Harmonic vibrations (cm^-1): 22, 40, 84, 124, 188, 232, 236, 273, 303, 322, 330, 338, 370, 386, 449, 470, 530, 548, 585, 673, 703, 717, 810, 832, 882, 914, 927, 935, 947, 956, 962, 995, 1017, 1048, 1054, 1112, 1131, 1150, 1198, 1230, 1244, 1246, 1255, 1318, 1326, 1349, 1401, 1402, 1430, 1467, 1488, 1490, 1490, 1496, 1510, 1513, 1524, 1531, 1634, 1654, 3029, 3029, 3034, 3104, 3106, 3108, 3110, 3112, 3115, 3118, 3167, 3176, 3178, 3194, 3214
Zero-point energy: 145.2 kcal/mol
Entropy at 298.15 K (vibrations below 60 cm^-1 counted as 60): 465.6 J/(mol K)
Rotational constants (GHz): 1.270, 0.320, 0.283

CC(C)(C)c1cccc(CO)c1, C11H16O:

Harmonic vibrations (cm^-1): 29, 46, 119, 139, 194, 233, 264, 276, 300, 322, 329, 334, 349, 387, 400, 460, 470, 535, 561, 649, 704, 722, 806, 831, 907, 926, 935, 946, 956, 962, 994, 996, 1016, 1048, 1054, 1058, 1116, 1141, 1192, 1207, 1234, 1246, 1246, 1314, 1316, 1351, 1369, 1400, 1402, 1424, 1430, 1468, 1487, 1491, 1494, 1508, 1513, 1516, 1523, 1530, 1637, 1654, 3023, 3028, 3029, 3034, 3092, 3104, 3104, 3111, 3112, 3115, 3117, 3172, 3182, 3199, 3203, 3834
Zero-point energy: 154.3 kcal/mol
Entropy at 298.15 K (vibrations below 60 cm^-1 counted as 60): 453.4 J/(mol K)
Rotational constants (GHz): 1.490, 0.614, 0.491

CC(C)(C)c1cccc(Cc2ccncc2)c1, C16H19N:

Harmonic vibrations (cm^-1): 3, 10, 33, 60, 125, 158, 202, 231, 234, 274, 294, 302, 321, 335, 348, 364, 384, 387, 446, 464, 488, 535, 554, 575, 658, 677, 705, 720, 754, 799, 808, 837, 852, 886, 905, 918, 932, 946, 953, 957, 962, 981, 994, 1003, 1009, 1017, 1048, 1054, 1091, 1104, 1113, 1140, 1184, 1197, 1227, 1232, 1244, 1245, 1246, 1262, 1311, 1317, 1348, 1352, 1375, 1400, 1402, 1430, 1445, 1465, 1485, 1487, 1490, 1494, 1508, 1513, 1524, 1530, 1531, 1610, 1636, 1646, 1654, 3028, 3029, 3033, 3040, 3085, 3103, 3104, 3109, 3111, 3115, 3118, 3168, 3171, 3172, 3183, 3188, 3189, 3191, 3199
Zero-point energy: 194.5 kcal/mol
Entropy at 298.15 K (vibrations below 60 cm^-1 counted as 60): 520.6 J/(mol K)
Rotational constants (GHz): 0.791, 0.270, 0.236

CC(C)Cc1cccc(B(O)O)c1, C10H15BO2:

Harmonic vibrations (cm^-1): 25, 31, 56, 91, 142, 151, 226, 248, 255, 279, 330, 345, 388, 413, 416, 448, 495, 506, 534, 581, 616, 687, 716, 723, 800, 838, 872, 908, 926, 932, 944, 973, 979, 994, 1001, 1017, 1032, 1097, 1115, 1144, 1153, 1196, 1202, 1239, 1248, 1311, 1316, 1350, 1371, 1376, 1385, 1406, 1416, 1422, 1465, 1487, 1494, 1501, 1510, 1516, 1526, 1631, 1652, 3014, 3023, 3025, 3028, 3070, 3096, 3102, 3109, 3116, 3147, 3166, 3175, 3195, 3860, 3897
Zero-point energy: 149.4 kcal/mol
Entropy at 298.15 K (vibrations below 60 cm^-1 counted as 60): 479.3 J/(mol K)
Rotational constants (GHz): 1.452, 0.409, 0.344

CC(C)Cc1cccc(C#N)c1, C11H13N:

Harmonic vibrations (cm^-1): 32, 58, 92, 145, 146, 228, 247, 257, 299, 343, 384, 389, 416, 461, 477, 559, 576, 640, 705, 739, 805, 838, 881, 916, 929, 936, 942, 977, 980, 1001, 1017, 1096, 1130, 1152, 1175, 1190, 1203, 1248, 1267, 1316, 1322, 1346, 1372, 1378, 1408, 1424, 1466, 1488, 1495, 1502, 1511, 1517, 1521, 1630, 1653, 2280, 3016, 3026, 3027, 3031, 3076, 3098, 3103, 3112, 3115, 3174, 3190, 3200, 3216
Zero-point energy: 132.8 kcal/mol
Entropy at 298.15 K (vibrations below 60 cm^-1 counted as 60): 445.8 J/(mol K)
Rotational constants (GHz): 1.799, 0.505, 0.431